**Electron affinities of radicals, computed (isolated molecules, 298.15 K, machine-learned potential, ±0.5 kcal/mol)**

radical	anion	electron affinity (kcal/mol)
[O]B(O)c1ncon1	[O-]B(O)c1ncon1	82.8
OB(O)C1=NN=C[N]1	OB(O)c1nnc[n-]1	85.8
[O]B(O)c1nncs1	[O-]B(O)c1nncs1	86.8
[O]B(O)c1nnc[nH]1	[O-]B(O)c1nnc[nH]1	87.0
[O]B(O)c1ncno1	[O-]B(O)c1ncno1	87.8
OB(O)c1nnncc1[N]C(F)(F)F	OB(O)c1nnncc1[N-]C(F)(F)F	92.3
[O]B(O)c1nnno1	[O-]B(O)c1nnno1	95.9